Bond strengths of C#Cc1cccc(CCN)c1 (calculated, gas phase, 298.15 K, from a machine-learned potential, ±0.5 kcal/mol):

| bond | radicals formed | bond dissociation enthalpy (kcal/mol) |
| --- | --- | --- |
| C-C | [C]#C + NCCc1c[c]ccc1 | 139.6 |
| C-H | [C]#Cc1cccc(CCN)c1 + hydrogen atom, [H] | 130.6 |
| C-H | C#Cc1[c]ccc(CCN)c1 + hydrogen atom, [H] | 114.2 |
| C-H | C#Cc1[c]c(CCN)ccc1 + hydrogen atom, [H] | 113.7 |
| C-H | C#Cc1cc[c]c(CCN)c1 + hydrogen atom, [H] | 112.8 |
| C-H | C#Cc1c[c]cc(CCN)c1 + hydrogen atom, [H] | 112.7 |
| C-C | C#Cc1c[c]ccc1 + [CH2]CN | 104.2 |
| N-H | C#Cc1cccc(CC[NH])c1 + hydrogen atom, [H] | 100.4 |
| C-H | C#Cc1cccc(C[CH]N)c1 + hydrogen atom, [H] | 92.0 |
| C-H | C#Cc1cccc([CH]CN)c1 + hydrogen atom, [H] | 89.7 |
| C-N | C#Cc1cccc(C[CH2])c1 + amino radical, [NH2] | 86.8 |
| C-C | C#Cc1cccc([CH2])c1 + [CH2]N | 71.3 |